## Computed conformers (gas phase, atoms numbered as in the SMILES, hydrogens last, machine-learned potential, ±0.1 kcal/mol)

### C#C[C@@]1([C@@H](C)c2ccccc2)C[C@@H]2NCC[C@@H]2CN1

conformer	shape	relative energy (kcal/mol)
1	C2-C3-C4-C5 -55°; C3-C4-C6-C7 -74°; C2 on C3 axial; C4 on C3 equatorial; N14 on C13 equatorial; C16 on C17 axial	0.00
2	C2-C3-C4-C5 171°; C3-C4-C6-C7 -87°; C2 on C3 axial; C4 on C3 equatorial; N14 on C13 equatorial; C16 on C17 axial	0.44
3	C2-C3-C4-C5 57°; C3-C4-C6-C7 95°; C2 on C3 axial; C4 on C3 equatorial; N14 on C13 equatorial; C16 on C17 axial	1.34
4	C2-C3-C4-C5 -60°; C3-C4-C6-C7 -78°	2.27
5	C2-C3-C4-C5 174°; C3-C4-C6-C7 98°	2.47

### C#C[C@@]1([C@@H](C)c2ccccc2)C[C@H]2NCC[C@@H]2CN1

conformer	shape	relative energy (kcal/mol)
1	C2-C3-C4-C5 60°; C3-C4-C6-C7 90°	0.00
2	C2-C3-C4-C5 -53°; C3-C4-C6-C7 -72°	0.02
3	C2-C3-C4-C5 62°; C3-C4-C6-C7 88°	0.09
4	C2-C3-C4-C5 -179°; C3-C4-C6-C7 93°	0.40
5	C2-C3-C4-C5 -54°; C3-C4-C6-C7 108°	0.79

### C#C[C@@]1([C@@H](C)c2ccccc2)C[C@H]2NCC[C@H]2CN1

conformer	shape	relative energy (kcal/mol)
1	C2-C3-C4-C5 -56°; C3-C4-C6-C7 106°; C2 on C3 axial; C4 on C3 equatorial; N14 on C13 axial; C16 on C17 equatorial	0.00
2	C2-C3-C4-C5 57°; C3-C4-C6-C7 -91°; C2 on C3 axial; C4 on C3 equatorial; N14 on C13 axial; C16 on C17 equatorial	0.16
3	C2-C3-C4-C5 173°; C3-C4-C6-C7 95°; C2 on C3 axial; C4 on C3 equatorial; N14 on C13 axial; C16 on C17 equatorial	1.26
4	C2-C3-C4-C5 59°; C3-C4-C6-C7 -90°; C2 on C3 axial; C4 on C3 equatorial; N14 on C13 axial; C16 on C17 equatorial	1.97

### C#C[C@@]1([C@H](C)c2ccccc2)C[C@@H]2NCC[C@@H]2CN1

conformer	shape	relative energy (kcal/mol)
1	C2-C3-C4-C5 60°; C3-C4-C6-C7 83°; C2 on C3 axial; C4 on C3 equatorial; N14 on C13 equatorial; C16 on C17 axial	0.00
2	C2-C3-C4-C5 -67°; C3-C4-C6-C7 68°; C2 on C3 axial; C4 on C3 equatorial; N14 on C13 equatorial; C16 on C17 axial	1.14
3	C2-C3-C4-C5 -178°; C3-C4-C6-C7 82°; C2 on C3 axial; C4 on C3 equatorial; N14 on C13 equatorial; C16 on C17 axial	2.28
4	C2-C3-C4-C5 -175°; C3-C4-C6-C7 -95°; C2 on C3 axial; C4 on C3 equatorial; N14 on C13 equatorial; C16 on C17 axial	2.29
5	C2-C3-C4-C5 -63°; C3-C4-C6-C7 72°	3.18